# Calculated bonds broken and formed (isolated molecules, 298.15 K, bond dissociation enthalpies in kcal/mol, from a machine-learned potential, ±0.5 kcal/mol)

CCCSCC(=O)O + ammonia, N -> ethylamine, CCN + CSCC(=O)O
Broken: C-C in CCCSCC(=O)O 82.7, N-H in ammonia, N 107.2
Formed: C-N in ethylamine, CCN 85.1, C-H in CSCC(=O)O 94.8
ΔH = 189.9 - 179.9 = 10.0 kcal/mol

CCC(CC=O)C(C)C + chloromethane, CCl -> CCC(CC=O)C(C)(C)C + hydrogen chloride, Cl
Broken: C-H in CCC(CC=O)C(C)C 95.3, C-Cl in chloromethane, CCl 83.6
Formed: C-C in CCC(CC=O)C(C)(C)C 83.6, H-Cl in hydrogen chloride, Cl 103.0
ΔH = 178.9 - 186.6 = -7.7 kcal/mol

C#CC=CBr + hydrogen peroxide, OO -> hydroxyacetylene, C#CO + OC=CBr
Broken: C-C in C#CC=CBr 136.5, O-O in hydrogen peroxide, OO 50.1
Formed: C-O in hydroxyacetylene, C#CO 122.4, C-O in OC=CBr 110.4
ΔH = 186.6 - 232.8 = -46.2 kcal/mol